**Electron affinities of radicals, calculated (gas phase, 298.15 K, ±2 kJ/mol)**

radical: anion, electron affinity (kJ/mol)
[NH]C1CC(=O)N(C=O)C1: [NH-]C1CC(=O)N(C=O)C1, 165
[NH]c1coc(C(=O)O)n1: [NH-]c1coc(C(=O)O)n1, 208
NC1[CH]C(=O)N(C=O)C1: NC1[CH-]C(=O)N(C=O)C1, 237
Nc1coc(C([O])=O)n1: Nc1coc(C(=O)[O-])n1, 370